Conformers of NC[C@@H]1C=CCC[C@H]1S (calculated, isolated molecules, atoms numbered as in the SMILES, hydrogens last, ±0.4 kJ/mol)

conformer: shape | relative energy (kJ/mol)
1: H10-N1-C2-C3 176°; N1-C2-C3-C4 63°; C7-C8-S9-H22 58° | 0.00
2: H10-N1-C2-C3 -49°; N1-C2-C3-C4 61°; C7-C8-S9-H22 60° | 3.13
3: H10-N1-C2-C3 171°; N1-C2-C3-C4 -66°; C7-C8-S9-H22 -56° | 5.23
4: H10-N1-C2-C3 -59°; N1-C2-C3-C4 -65°; C7-C8-S9-H22 56° | 5.73
5: H10-N1-C2-C3 62°; N1-C2-C3-C4 -59°; C7-C8-S9-H22 75° | 6.17